Calculated enthalpies of isomers (isolated molecules, 298.15 K)

C4H5NSi (±0.3 kcal/mol):

isomer,enthalpy above the lowest of these (kcal/mol)
N#CCC#C[SiH3],0.0
N#CC#CC[SiH3],2.0
N#CC1=C[C@@H]1[SiH3],27.3

C12H21N4P (±0.7 kcal/mol):

isomer,enthalpy above the lowest of these (kcal/mol)
C[C@@H](c1cnccn1)N1CNC[C@@H](P(C)C)C1,0.0
C=C[C@@H]1C[C@H](P(C)C)N(CCc2nnc[nH]2)C1,9.9
CP(C)[C@@H]1CCN[C@H]1CN1CCc2[nH]ncc21,18.3
C[C@@H]1[C@H](Cc2ccnnn2)NCC[C@@H]1P(C)C,24.8

C12H15N5O2 (±0.3 kcal/mol):

isomer,enthalpy above the lowest of these (kcal/mol)
NN[C@@H]1Cc2onnc2[C@H](COc2ccccc2)N1,0.0
NN[C@@H]1Cc2onnc2[C@@H](COc2ccccc2)N1,0.6

C15H18N4S (±0.3 kcal/mol):

isomer,enthalpy above the lowest of these (kcal/mol)
C[C@@H](c1ccncn1)c1cc(/N=C/[C@@H]2CCNC2)cs1,0.0
C[C@@H](c1ccncn1)c1cc(/N=C/[C@H]2CCNC2)cs1,0.3
C[C@@H](c1ccncn1)c1cc(/N=C\[C@@H]2CCNC2)cs1,1.9
C[C@@H](c1ccncn1)c1cc(/N=C\[C@H]2CCNC2)cs1,2.2

C17H27F2N3O (±0.3 kcal/mol):

isomer,enthalpy above the lowest of these (kcal/mol)
CN(c1cccnc1)[C@@H](N)[C@]1(O)CC[C@H](C(F)(F)C(C)(C)C)C1,0.0
CN(c1cccnc1)[C@@H](N)[C@@]1(O)CC[C@H](C(F)(F)C(C)(C)C)C1,0.1
CN(c1cccnc1)[C@@H](N)[C@@]1(O)CC[C@@H](C(F)(F)C(C)(C)C)C1,0.6
CN(c1cccnc1)[C@@H](N)[C@]1(O)CC[C@@H](C(F)(F)C(C)(C)C)C1,1.2

C5H5ClO (±0.17 kcal/mol):

isomer,enthalpy above the lowest of these (kcal/mol)
C#CC/C(O)=C/Cl,0.0
C#CC/C(O)=C\Cl,4.0

C2H5BN4O2S (±0.5 kcal/mol):

isomer,enthalpy above the lowest of these (kcal/mol)
Nc1nsc(NB(O)O)n1,0.0
OB(O)NCc1nnsn1,38.1
Cn1nnc(SB(O)O)n1,54.1
OB(O)CNc1nnsn1,56.9

C11H13ClN2S2 (±0.3 kcal/mol):

isomer,enthalpy above the lowest of these (kcal/mol)
Cl[C@@H]1SCC[C@@H]2c3ncncc3CC[C@H]2S1,0.0
Cl[C@@H]1SCC[C@H]2c3ncncc3CC[C@@H]2S1,1.2
Cl[C@@H]1SCC[C@H]2c3ncncc3CC[C@H]2S1,2.6
Cl[C@@H]1SCC[C@@H]2c3ncncc3CC[C@@H]2S1,3.0